Reaction enthalpies from bond strengths (computed, gas phase, 298.15 K, bond dissociation enthalpies in kJ/mol, ±2 kJ/mol):

CSCN(C)C(=O)CO + Cl → CCl + CN(CS)C(=O)CO
Broken: C-S in CSCN(C)C(=O)CO 314.7, Cl-H in Cl 431.1
Formed: C-Cl in CCl 349.7, S-H in CN(CS)C(=O)CO 369.7
ΔH = 745.8 - 719.4 = 26.4 kJ/mol

COc1cccc(C(C)C)c1 + ClCl → CC(C)Cl + COc1cccc(Cl)c1
Broken: C-C in COc1cccc(C(C)C)c1 420.6, Cl-Cl in ClCl 242.0
Formed: C-Cl in CC(C)Cl 356.8, C-Cl in COc1cccc(Cl)c1 405.0
ΔH = 662.6 - 761.8 = -99.2 kJ/mol

CC(=O)C(O)C(=O)OCBr + N → CC(=O)C(O)C(N)=O + OCBr
Broken: C-O in CC(=O)C(O)C(=O)OCBr 400.0, N-H in N 448.6
Formed: C-N in CC(=O)C(O)C(N)=O 434.7, O-H in OCBr 439.5
ΔH = 848.6 - 874.2 = -25.6 kJ/mol